**Vibrations (calculated, isolated molecules, harmonic)**

CP(C)[C@@]1([C@@H](O)[C@@H]2CCCN2)Cc2oncc2[C@H]2CCCC[C@H]21, C18H29N2O2P:

Harmonic vibrations (cm^-1): 32, 59, 62, 76, 87, 98, 120, 133, 156, 163, 172, 187, 189, 202, 223, 237, 255, 256, 283, 294, 296, 322, 325, 350, 362, 366, 403, 440, 489, 529, 562, 570, 613, 630, 638, 656, 662, 680, 707, 717, 733, 754, 789, 805, 816, 829, 858, 860, 874, 888, 896, 899, 901, 908, 916, 930, 932, 941, 950, 956, 963, 971, 1000, 1007, 1025, 1051, 1065, 1071, 1082, 1098, 1110, 1113, 1126, 1128, 1146, 1152, 1193, 1197, 1211, 1217, 1234, 1237, 1258, 1269, 1276, 1284, 1300, 1304, 1310, 1316, 1321, 1322, 1328, 1337, 1343, 1344, 1354, 1370, 1373, 1374, 1391, 1395, 1398, 1409, 1433, 1438, 1451, 1461, 1471, 1481, 1485, 1488, 1491, 1492, 1496, 1498, 1508, 1514, 1515, 1528, 1671, 2936, 2977, 3001, 3012, 3014, 3019, 3026, 3028, 3034, 3038, 3039, 3062, 3068, 3076, 3078, 3081, 3083, 3099, 3110, 3111, 3114, 3118, 3119, 3140, 3147, 3171, 3239, 3517, 3672
Zero-point energy: 1198.4 kJ/mol
Entropy at 298.15 K (vibrations below 60 cm^-1 counted as 60): 637.2 J/(mol K)
Rotational constants (GHz): 0.289, 0.248, 0.177

CP(C)[C@@]1([C@@H](O)[C@H]2CCCN2)Cc2oncc2[C@@H]2CCCC[C@@H]21, C18H29N2O2P:

Harmonic vibrations (cm^-1): 32, 47, 54, 71, 92, 117, 131, 136, 158, 171, 182, 190, 202, 215, 225, 237, 244, 259, 271, 294, 308, 320, 340, 353, 370, 398, 418, 458, 504, 515, 545, 568, 611, 627, 632, 646, 674, 684, 722, 733, 739, 757, 782, 799, 824, 826, 847, 858, 863, 872, 884, 895, 898, 910, 913, 922, 925, 938, 948, 955, 962, 963, 1007, 1013, 1026, 1051, 1061, 1066, 1074, 1080, 1105, 1116, 1121, 1128, 1141, 1148, 1194, 1197, 1209, 1225, 1235, 1240, 1258, 1266, 1272, 1286, 1300, 1313, 1316, 1320, 1327, 1331, 1335, 1346, 1347, 1352, 1363, 1371, 1375, 1386, 1390, 1396, 1398, 1403, 1437, 1448, 1462, 1464, 1470, 1476, 1480, 1483, 1489, 1494, 1496, 1498, 1505, 1510, 1522, 1523, 1687, 2969, 3005, 3011, 3015, 3025, 3027, 3037, 3038, 3048, 3050, 3053, 3054, 3062, 3065, 3074, 3080, 3095, 3096, 3105, 3115, 3117, 3118, 3121, 3126, 3140, 3143, 3239, 3528, 3558
Zero-point energy: 1199.1 kJ/mol
Entropy at 298.15 K (vibrations below 60 cm^-1 counted as 60): 632.5 J/(mol K)
Rotational constants (GHz): 0.399, 0.185, 0.166

N#CCOC(=O)/C=C/OC(F)(F)F, C6H4F3NO3:

Harmonic vibrations (cm^-1): 23, 37, 55, 72, 86, 137, 206, 230, 271, 278, 317, 355, 434, 445, 483, 587, 626, 637, 690, 740, 751, 866, 888, 930, 964, 972, 1043, 1073, 1157, 1216, 1233, 1246, 1314, 1328, 1354, 1360, 1412, 1477, 1724, 1796, 2304, 3099, 3162, 3215, 3235
Zero-point energy: 274.1 kJ/mol
Entropy at 298.15 K (vibrations below 60 cm^-1 counted as 60): 472.2 J/(mol K)
Rotational constants (GHz): 2.471, 0.262, 0.257